Calculated bond lengths and angles (gas phase, atoms numbered as in the SMILES, hydrogens last):

C[S@](=O)CC(=O)Cc1ccccc1

| bond | length (Å) |
| --- | --- |
| C1-S2 | 1.794 |
| S2=O3 | 1.484 |
| S2-C4 | 1.825 |
| C4-C5 | 1.512 |
| C5=O6 | 1.213 |
| C5-C7 | 1.512 |
| C7-C8 | 1.507 |
| C8:C9 | 1.394 |
| C9:C10 | 1.391 |
| C10:C11 | 1.391 |
| C11:C12 | 1.391 |
| C12:C13 | 1.390 |
| C13:C8 | 1.395 |

| angle | value (degrees) |
| --- | --- |
| C1-S2-O3 | 106.8 |
| C1-S2-C4 | 97.7 |
| O3-S2-C4 | 108.0 |
| S2-C4-C5 | 112.6 |
| C4-C5-O6 | 120.2 |
| C4-C5-C7 | 117.3 |
| O6-C5-C7 | 122.5 |
| C5-C7-C8 | 112.8 |
| C7-C8-C9 | 120.8 |
| C7-C8-C13 | 120.1 |
| C9-C8-C13 | 119.1 |
| C8-C9-C10 | 120.4 |
| C9-C10-C11 | 120.2 |
| C10-C11-C12 | 119.7 |

C1CC[C@H]2[C@H](C1)[C@H]1CCCS[C@H]21

| bond | length (Å) |
| --- | --- |
| C1-C2 | 1.538 |
| C2-C3 | 1.540 |
| C3-C4 | 1.508 |
| C4-C5 | 1.542 |
| C5-C6 | 1.510 |
| C5-C7 | 1.544 |
| C7-C8 | 1.508 |
| C8-C9 | 1.537 |
| C9-C10 | 1.532 |
| C10-S11 | 1.823 |
| S11-C12 | 1.794 |
| C6-C1 | 1.540 |
| C12-C7 | 1.541 |
| C12-C4 | 1.536 |

| angle | value (degrees) |
| --- | --- |
| C2-C1-C6 | 114.3 |
| C1-C2-C3 | 114.2 |
| C2-C3-C4 | 105.3 |
| C3-C4-C5 | 112.5 |
| C3-C4-C12 | 130.7 |
| C5-C4-C12 | 85.9 |
| C4-C5-C6 | 111.8 |
| C4-C5-C7 | 86.6 |
| C6-C5-C7 | 130.7 |
| C5-C6-C1 | 105.7 |
| C5-C7-C8 | 129.4 |
| C5-C7-C12 | 85.6 |
| C8-C7-C12 | 113.5 |
| C7-C8-C9 | 107.3 |

C1CC[C@H]2[C@@H](C1)[C@H]1CCCS[C@H]21

| bond | length (Å) |
| --- | --- |
| C1-C2 | 1.525 |
| C2-C3 | 1.527 |
| C3-C4 | 1.517 |
| C4-C5 | 1.569 |
| C5-C6 | 1.527 |
| C5-C7 | 1.552 |
| C7-C8 | 1.510 |
| C8-C9 | 1.538 |
| C9-C10 | 1.533 |
| C10-S11 | 1.823 |
| S11-C12 | 1.795 |
| C6-C1 | 1.526 |
| C12-C7 | 1.526 |
| C12-C4 | 1.538 |

| angle | value (degrees) |
| --- | --- |
| C2-C1-C6 | 110.2 |
| C1-C2-C3 | 110.9 |
| C2-C3-C4 | 112.9 |
| C3-C4-C5 | 118.8 |
| C3-C4-C12 | 121.3 |
| C5-C4-C12 | 86.3 |
| C4-C5-C6 | 113.0 |
| C4-C5-C7 | 86.1 |
| C6-C5-C7 | 115.6 |
| C5-C6-C1 | 111.6 |
| C5-C7-C8 | 130.1 |
| C5-C7-C12 | 87.3 |
| C8-C7-C12 | 113.8 |
| C7-C8-C9 | 107.1 |

C1CC[C@H]2[C@@H](C1)[C@H]1CCCS[C@@H]21

| bond | length (Å) |
| --- | --- |
| C1-C2 | 1.525 |
| C2-C3 | 1.525 |
| C3-C4 | 1.527 |
| C4-C5 | 1.557 |
| C5-C6 | 1.525 |
| C5-C7 | 1.552 |
| C7-C8 | 1.518 |
| C8-C9 | 1.533 |
| C9-C10 | 1.535 |
| C10-S11 | 1.812 |
| S11-C12 | 1.810 |
| C6-C1 | 1.528 |
| C12-C7 | 1.556 |
| C12-C4 | 1.555 |

| angle | value (degrees) |
| --- | --- |
| C2-C1-C6 | 111.0 |
| C1-C2-C3 | 110.1 |
| C2-C3-C4 | 111.4 |
| C3-C4-C5 | 114.6 |
| C3-C4-C12 | 117.0 |
| C5-C4-C12 | 87.3 |
| C4-C5-C6 | 118.9 |
| C4-C5-C7 | 89.9 |
| C6-C5-C7 | 122.8 |
| C5-C6-C1 | 114.3 |
| C5-C7-C8 | 118.8 |
| C5-C7-C12 | 87.4 |
| C8-C7-C12 | 112.5 |
| C7-C8-C9 | 110.8 |